## Acidities, calculated (gas phase, 298.15 K, ±2 kJ/mol)

### Oc1cccnc1C1CC1

ion formed	atom	deprotonation enthalpy (kJ/mol)
[O-]c1cccnc1C1CC1	O	1432

### CC(=O)CNC(=O)NC=O

ion formed	atom	deprotonation enthalpy (kJ/mol)
CC(=O)CNC(=O)[N-]C=O	N	1416
CC(=O)C[N-]C(=O)NC=O	N	1416
CC(=O)[CH-]NC(=O)NC=O	C	1448
[CH2-]C(=O)CNC(=O)NC=O	C	1469

### CC(C)(C)CNc1cccc(C=O)c1

ion formed	atom	deprotonation enthalpy (kJ/mol)
CC(C)(C)C[N-]c1cccc(C=O)c1	N	1474